Geometry (computed, gas phase, Å, at the energy minimum):

26
C11H9F3O3
F -5.416 0.586 2.168
H -0.585 0.368 -1.619
F -3.589 1.666 2.479
H 5.474 0.129 -0.508
O -3.765 0.148 0.851
H 2.056 -0.458 2.019
C 3.582 -0.031 -1.504
O -0.253 -0.711 1.254
C -2.164 -0.726 -0.641
C 0.202 -0.556 0.138
H 4.509 -0.141 1.755
C 1.663 -0.361 -0.077
H 4.003 0.088 -2.492
F -4.826 2.110 0.778
C 2.500 -0.338 1.042
H -2.814 -0.831 -1.511
C -4.381 1.141 1.563
O -2.175 1.575 0.082
H -2.303 -1.605 -0.017
C 4.409 -0.008 -0.387
H 1.578 -0.218 -2.226
C -0.719 -0.562 -1.067
H -0.426 -1.376 -1.732
C -2.639 0.479 0.116
C 2.212 -0.206 -1.350
C 3.866 -0.161 0.887

Structure: O=C(CCC(=O)c1ccccc1)OC(F)(F)F

24
C7H13NO3
O -0.955 0.333 0.332
H 0.007 1.712 -2.216
H -2.011 2.427 -0.931
H 1.037 2.346 -0.943
H 1.457 -2.385 1.850
H -0.814 -3.274 1.930
H -1.456 4.047 0.897
C 1.041 -0.366 -0.752
H -1.148 2.493 1.261
C -0.028 0.577 -0.435
H -0.953 3.777 -1.337
H 2.704 -2.020 -1.241
N -0.858 3.264 0.673
H 0.018 -3.844 0.481
O 2.338 -2.306 -0.398
H -1.517 -1.532 0.286
C 1.342 -1.469 -0.033
C 0.688 -1.930 1.224
O -1.425 -2.479 0.118
H 0.262 -1.078 1.747
C -1.035 2.880 -0.726
C 0.055 1.912 -1.141
H 1.658 -0.123 -1.610
C -0.407 -2.964 0.963

Structure: NCCC(=O)/C=C(/O)CCO

21
C10H7N3O
H 0.803 -0.431 -3.106
C 0.822 -1.876 -1.517
C -1.474 1.005 0.697
C -0.325 -1.239 0.498
N 0.568 1.378 2.618
C 0.417 -2.171 -0.217
H -2.394 1.244 0.168
N 2.202 -3.608 -2.865
O -0.900 3.237 0.056
H 0.681 -3.120 0.226
C -0.672 -0.016 -0.072
H 0.965 3.261 1.954
C -0.258 0.270 -1.376
H -0.639 -1.470 1.507
C 0.339 2.396 1.826
C 1.587 -2.834 -2.263
C -0.696 2.307 0.813
H -1.732 0.612 1.681
C 0.484 -0.651 -2.098
H -0.518 1.222 -1.819
N 0.741 0.482 3.287

Structure: N#Cc1ccc(CC(=O)C=[N+]=[N-])cc1

9
C2H4FNO
F 1.186 -0.203 1.325
C -0.037 0.528 -0.515
N 1.046 -0.408 -0.088
C -0.354 -0.889 -0.283
H -0.868 -1.139 0.633
H 0.106 0.888 -1.522
H -0.459 -1.582 -1.104
H -0.181 1.278 1.224
O -0.440 1.527 0.330

Structure: O[C@@H]1C[N@]1F